## Calculated conformers (gas phase, atoms numbered as in the SMILES, hydrogens last, ±0.004 eV)

### O=C(O[C@@H]1CCCCNC1)[C@@H]1C[C@H]2C[C@@H]2OCN1

conformer: shape, ΔE (eV)
1: O1-C2-O3-C4 -2°; C2-O3-C4-C5 -158°; O1-C2-C11-C12 95°, 0.000
2: O1-C2-O3-C4 -3°; C2-O3-C4-C5 -157°; O1-C2-C11-C12 98°, 0.001
3: O1-C2-O3-C4 3°; C2-O3-C4-C5 -159°; O1-C2-C11-C12 -16°, 0.083
4: O1-C2-O3-C4 -1°; C2-O3-C4-C5 -156°; O1-C2-C11-C12 91°, 0.091
5: O1-C2-O3-C4 -1°; C2-O3-C4-C5 -80°; O1-C2-C11-C12 -92°, 0.093

### O=C(O[C@@H]1CCCCNC1)[C@H]1C[C@@H]2C[C@@H]2OCN1

1: O1-C2-O3-C4 2°; C2-O3-C4-C5 -82°; O1-C2-C11-C12 99°, 0.000
2: O1-C2-O3-C4 -2°; C2-O3-C4-C5 -153°; O1-C2-C11-C12 8°, 0.016
3: O1-C2-O3-C4 -1°; C2-O3-C4-C5 -79°; O1-C2-C11-C12 -144°, 0.054
4: O1-C2-O3-C4 2°; C2-O3-C4-C5 -82°; O1-C2-C11-C12 168°, 0.065
5: O1-C2-O3-C4 -1°; C2-O3-C4-C5 -84°; O1-C2-C11-C12 -133°; hydrogen bond N18-H···O1 2.18 Å, 0.078

### C=CCc1nccc(C(=O)O)n1

1: C1-C2-C3-C4 115°; C2-C3-C4-N5 86°; C7-C8-C9-O10 0°; C8-C9-O11-H20 0°; hydrogen bond O11-H···N12 1.99 Å, 0.000
2: C1-C2-C3-C4 119°; C2-C3-C4-N5 -103°; C7-C8-C9-O10 0°; C8-C9-O11-H20 0°; hydrogen bond O11-H···N12 1.99 Å, 0.006
3: C1-C2-C3-C4 0°; C2-C3-C4-N5 -93°; C7-C8-C9-O10 -1°; C8-C9-O11-H20 0°; hydrogen bond O11-H···N12 1.99 Å, 0.022
4: C1-C2-C3-C4 119°; C2-C3-C4-N5 -103°; C7-C8-C9-O10 -1°; C8-C9-O11-H20 180°, 0.143

### CCO[C@@H]1S[C@@]1(Cl)N/C=N/O

1: C1-C2-O3-C4 -177°; C2-O3-C4-S5 -80°; S5-C6-N8-C9 159°; C6-N8-C9-N10 147°; C9-N10-O11-H20 177°, 0.000
2: C1-C2-O3-C4 -177°; C2-O3-C4-S5 -82°; S5-C6-N8-C9 151°; C6-N8-C9-N10 -14°; C9-N10-O11-H20 -174°, 0.002
3: C1-C2-O3-C4 -180°; C2-O3-C4-S5 -80°; S5-C6-N8-C9 -70°; C6-N8-C9-N10 9°; C9-N10-O11-H20 176°, 0.049
4: C1-C2-O3-C4 -179°; C2-O3-C4-S5 167°; S5-C6-N8-C9 152°; C6-N8-C9-N10 -13°; C9-N10-O11-H20 -175°, 0.052